Computed effects of one substituent (isolated molecules, 298.15 K, ±2 kJ/mol)

Deprotonation enthalpy

| substituent | molecule | product | deprotonation enthalpy (kJ/mol) |
| --- | --- | --- | --- |
| methylsulfonyl | CCc1c[nH]c(S(C)(=O)=O)n1 | CCc1c[n-]c(S(C)(=O)=O)n1 | 1397 |
| trifluoromethyl | CCc1c[nH]c(C(F)(F)F)n1 | CCc1c[n-]c(C(F)(F)F)n1 | 1404 |
| fluoro | CCc1c[nH]c(F)n1 | CCc1c[n-]c(F)n1 | 1425 |
| phenyl | CCc1c[nH]c(-c2ccccc2)n1 | CCc1c[n-]c(-c2ccccc2)n1 | 1431 |
| acetyl | CCc1c[nH]c(C(C)=O)n1 | CCc1c[n-]c(C(C)=O)n1 | 1435 |
| benzyl | CCc1c[nH]c(Cc2ccccc2)n1 | CCc1c[n-]c(Cc2ccccc2)n1 | 1453 |
| hydroxy | CCc1c[nH]c(O)n1 | CCc1c[n-]c(O)n1 | 1458 |
| tert-butyl | CCc1c[nH]c(C(C)(C)C)n1 | CCc1c[n-]c(C(C)(C)C)n1 | 1458 |

Proton affinity

| substituent | molecule | product | proton affinity (kJ/mol) |
| --- | --- | --- | --- |
| bromo | O=C(CBr)c1cccc(Cc2ccccc2)c1 | [OH+]=C(CBr)c1cccc(Cc2ccccc2)c1 | 872 |
| chloro | O=C(CCl)c1cccc(Cc2ccccc2)c1 | [OH+]=C(CCl)c1cccc(Cc2ccccc2)c1 | 873 |
| H | CC(=O)c1cccc(Cc2ccccc2)c1 | CC(=[OH+])c1cccc(Cc2ccccc2)c1 | 876 |
| hydroxy | O=C(CO)c1cccc(Cc2ccccc2)c1 | OCC(=[OH+])c1cccc(Cc2ccccc2)c1 | 877 |
| methyl | CCC(=O)c1cccc(Cc2ccccc2)c1 | CCC(=[OH+])c1cccc(Cc2ccccc2)c1 | 878 |
| mercapto | O=C(CS)c1cccc(Cc2ccccc2)c1 | [OH+]=C(CS)c1cccc(Cc2ccccc2)c1 | 890 |
| formyl | O=CCC(=O)c1cccc(Cc2ccccc2)c1 | O=CCC(=[OH+])c1cccc(Cc2ccccc2)c1 | 892 |
| methylthio | CSCC(=O)c1cccc(Cc2ccccc2)c1 | CSCC(=[OH+])c1cccc(Cc2ccccc2)c1 | 901 |